Computed reaction energies (isolated molecules, 298.15 K, machine-learned potential, ±2 kJ/mol)

| reaction | type | heat of reaction (kJ/mol) |
| --- | --- | --- |
| Cc1c[nH]c(S)n1 + chlorine (ClCl) = Cc1nc(S)[nH]c1Cl + hydrogen chloride (Cl) | chlorination of the aromatic ring | -110 |
| Cc1c[nH]c(S)n1 + chlorine (ClCl) = Sc1nc(CCl)c[nH]1 + hydrogen chloride (Cl) | chlorination of a saturated carbon | -111 |
| Cc1c[nH]c(S)n1 + nitric acid (O[N+](=O)[O-]) = Cc1nc(S)[nH]c1[N+](=O)[O-] + water (O) | nitration of the aromatic ring with nitric acid | -125 |